Computed bond dissociation enthalpy by substituent (gas phase, 298.15 K, ±2 kJ/mol)

substituent: molecule, product, bond dissociation enthalpy (kJ/mol)
- dimethylamino: CN(C)CCc1cccc(C(N)=O)c1, [CH2]N(C)C + [CH2]c1cccc(C(N)=O)c1, 291
- cyano: N#CCCc1cccc(C(N)=O)c1, [CH2]C#N + [CH2]c1cccc(C(N)=O)c1, 305
- cyclopropyl: NC(=O)c1cccc(CCC2CC2)c1, [CH2]c1cccc(C(N)=O)c1 + [CH2]C1CC1, 315
- methoxycarbonyl: COC(=O)CCc1cccc(C(N)=O)c1, [CH2]C(=O)OC + [CH2]c1cccc(C(N)=O)c1, 317
- chloro: NC(=O)c1cccc(CCCl)c1, [CH2]c1cccc(C(N)=O)c1 + [CH2]Cl, 322
- ethyl: CCCCc1cccc(C(N)=O)c1, [CH2]CC + [CH2]c1cccc(C(N)=O)c1, 325
- tert-butyl: CC(C)(C)CCc1cccc(C(N)=O)c1, [CH2]C(C)(C)C + [CH2]c1cccc(C(N)=O)c1, 325
- H: CCc1cccc(C(N)=O)c1, [CH3] + [CH2]c1cccc(C(N)=O)c1, 326
- bromo: NC(=O)c1cccc(CCBr)c1, [CH2]c1cccc(C(N)=O)c1 + [CH2]Br, 327
- aminomethyl: NCCCc1cccc(C(N)=O)c1, [CH2]CN + [CH2]c1cccc(C(N)=O)c1, 329
- trifluoromethyl: NC(=O)c1cccc(CCC(F)(F)F)c1, [CH2]c1cccc(C(N)=O)c1 + [CH2]C(F)(F)F, 339
- methylsulfonyl: CS(=O)(=O)CCc1cccc(C(N)=O)c1, [CH2]S(C)(=O)=O + [CH2]c1cccc(C(N)=O)c1, 344